# Isomers (calculated, isolated molecules, 298.15 K, ±1.2 kJ/mol)

## C11H16N2O2

isomer: relative enthalpy (kJ/mol)
COC/C(=N\Cc1ccc(N)cc1)OC: 0
COC/C(=N/Cc1ccc(N)cc1)OC: 9

## C6H13BrOS

CC(C)C[C@@H](Br)[S@](C)=O: 0
COCCC[C@@H](Br)SC: 2
COC[C@@H](Br)CCSC: 3
CCCC[C@@H](Br)[S@](C)=O: 7

## C14H11NO2

N#Cc1ccc(/C=C/[C@@H](O)c2ccco2)cc1: 0
N#Cc1ccc(/C=C\[C@@H](O)c2ccco2)cc1: 7

## C14H26N2O2S

CO[C@@H]1CSC[C@@H]1C[C@@H](/C=N\O)C[C@H]1CCCNC1: 0
CO[C@@H]1CSC[C@H]1C[C@@H](/C=N/O)C[C@@H]1CCCNC1: 10
CO[C@@H]1CSC[C@H]1C[C@@H](/C=N\O)C[C@@H]1CCCNC1: 14